## Electron affinities of radicals (computed, gas phase, 298.15 K, machine-learned potential, ±2 kJ/mol)

radical: anion; electron affinity (kJ/mol)
CP(C)(=O)C1CCC[C]1C(=O)O: CP(C)(=O)C1CCC[C-]1C(=O)O; 186
CP(C)(=O)C1CCCC1C([O])=O: CP(C)(=O)C1CCCC1C(=O)[O-]; 368